Electron affinities of radicals, computed (isolated molecules, 298.15 K, from a machine-learned potential, ±0.02 eV)

radical: anion; electron affinity (eV)
- [NH]CC(CC(F)(F)F)Oc1ccccc1: [NH-]CC(CC(F)(F)F)Oc1ccccc1; 1.454
- [CH2]C(=O)NCCCCOC: [CH2-]C(=O)NCCCCOC; 1.545
- COC(=O)[CH]SCCCO: COC(=O)[CH-]SCCCO; 2.215
- [CH2]C(=O)CC(CC=O)CCc1ccccc1: [CH2-]C(=O)CC(CC=O)CCc1ccccc1; 2.218
- CC(=O)[CH]C(CC=O)CCc1ccccc1: CC(=O)[CH-]C(CC=O)CCc1ccccc1; 2.240
- CC(=O)CC([CH]C=O)CCc1ccccc1: CC(=O)CC([CH-]C=O)CCc1ccccc1; 2.335
- C#CCCC(O)(NC([CH2])=O)OC: C#CCCC(O)(NC([CH2-])=O)OC; 2.366
- COCCCC[N]C(C)=O: COCCCC[N-]C(C)=O; 2.691
- C#CCCC(O)([N]C(C)=O)OC: C#CCCC(O)([N-]C(C)=O)OC; 3.512
- C#CCCC([O])(NC(C)=O)OC: C#CCCC([O-])(NC(C)=O)OC; 3.556
- [C]#CCCC(O)(NC(C)=O)OC: [C-]#CCCC(O)(NC(C)=O)OC; 3.597